## Deprotonation enthalpies, computed (gas phase, 298.15 K, from a machine-learned potential, ±2 kJ/mol)

### Cc1ccc2nc(S(C)(=O)=O)[nH]c2c1

ion formed: atom | deprotonation enthalpy (kJ/mol)
Cc1ccc2nc(S(C)(=O)=O)[n-]c2c1: N | 1375.9
[CH2-]S(=O)(=O)c1nc2ccc(C)cc2[nH]1: C | 1486.3

### CC(=O)NCC(C)CS

CC(=O)NCC(C)C[S-]: S | 1425.3
CC(=O)[N-]CC(C)CS: N | 1471.6
[CH2-]C(=O)NCC(C)CS: C | 1540.7

### CC(=O)OCC(N)CC(N)=O

CC(=O)OCC(N)CC([NH-])=O: N | 1482.6
[CH2-]C(=O)OCC(N)CC(N)=O: C | 1511.8
CC(=O)OCC(N)[CH-]C(N)=O: C | 1534.2

### CC(=O)NCNC(=O)Cc1ccccc1

CC(=O)NC[N-]C(=O)Cc1ccccc1: N | 1455.9
CC(=O)[N-]CNC(=O)Cc1ccccc1: N | 1466.1
CC(=O)NCNC(=O)[CH-]c1ccccc1: C | 1480.0
[CH2-]C(=O)NCNC(=O)Cc1ccccc1: C | 1526.3

### O=C(CC1CC1)SCF

O=C([CH-]C1CC1)SCF: C | 1473.1

### CC(=O)C1COC([N+](=O)[O-])C1

[CH2-]C(=O)C1COC([N+](=O)[O-])C1: C | 1471.4
CC(=O)[C-]1COC([N+](=O)[O-])C1: C | 1476.5
CC(=O)C1CO[C-]([N+](=O)[O-])C1: C | 1485.2

### NC(N)C(=O)OCS

NC(N)C(=O)OC[S-]: S | 1424.5
N[C-](N)C(=O)OCS: C | 1528.1
[NH-]C(N)C(=O)OCS: N | 1579.5